# Geometry (computed, isolated molecules, Å, at the energy minimum)

## CC(C)(C)CN(C=O)CC1CC1, C10H19NO

31
CC(C)(C)CN(C=O)CC1CC1
H 1.088 1.339 0.390
C -0.043 -0.483 -2.044
H 3.014 -0.634 -2.157
C -0.616 -0.740 0.310
H -1.033 2.047 0.457
C 2.543 -0.172 -0.050
C -2.841 0.193 -0.391
H 3.774 -1.782 -0.959
H -0.741 1.388 2.075
C 1.347 0.661 -0.423
N 0.174 -0.141 -0.751
H 3.959 1.309 -0.891
H -3.729 0.734 -0.061
H -3.161 -0.785 -0.755
H 1.578 1.256 -1.305
H -2.771 -1.735 1.577
H 4.710 0.175 0.319
C -1.851 0.057 0.761
H -3.399 -0.229 2.247
H -2.406 0.743 -1.224
H 0.041 -0.900 1.168
C 3.348 -0.809 -1.146
H 2.458 -0.729 0.875
O 0.600 -0.083 -2.998
C -1.463 1.446 1.258
C -2.495 -0.730 1.900
H -0.948 -1.727 -0.021
H -2.345 1.969 1.628
H -0.891 -1.174 -2.159
C 3.909 0.359 -0.380
H -1.814 -0.820 2.748

Rotational constants (GHz): 1.552, 0.531, 0.455

## CC(C)(C)CN(C=O)COc1ccccc1, C13H19NO2

35
CC(C)(C)CN(C=O)COc1ccccc1
C -0.248 -0.129 -1.735
H -4.499 -1.387 2.226
C 1.947 0.553 -0.674
H 1.995 -0.102 -3.300
C -2.556 -0.509 2.466
H -0.926 0.080 -2.563
H 1.406 -0.656 2.438
C -3.452 -1.441 1.965
C -2.988 -2.446 1.119
C -1.647 -2.512 0.781
H -0.527 0.183 2.538
C 0.880 0.897 -1.725
H -1.268 -3.283 0.125
H 2.459 -1.327 1.161
C 1.455 1.588 1.481
H -2.901 0.278 3.122
O 0.544 -1.724 0.881
H -0.416 2.533 -2.265
H 0.898 1.156 -3.871
N 1.505 0.461 0.716
C 0.294 2.284 -1.476
H 1.072 3.051 -1.472
C -1.201 -0.560 2.136
C 1.593 0.887 -3.076
H 2.388 -0.412 -0.928
H 2.744 1.300 -0.737
H 2.418 1.602 -3.094
H -3.674 -3.182 0.723
C 1.514 -0.828 1.369
H -0.825 -0.092 -0.813
O 1.200 1.626 2.669
H 1.675 2.495 0.902
H 0.137 -1.142 -1.852
H -0.242 2.327 -0.528
C -0.755 -1.569 1.291

Rotational constants (GHz): 0.763, 0.376, 0.319

## CC(C)(C)CN(C=O)CS(C)(=O)=O, C8H17NO3S

30
CC(C)(C)CN(C=O)CS(C)(=O)=O
C -1.346 2.738 -0.560
H 2.022 -3.697 -0.354
H -1.840 -1.629 -0.384
H 1.071 -3.003 -1.700
H 0.122 1.067 2.085
H -0.434 3.146 -0.998
O 2.372 -0.543 -1.844
O -0.574 -2.934 0.527
H 2.808 -3.362 -1.932
C -2.335 0.981 0.909
H -2.030 2.488 -1.372
C 2.045 -3.046 -1.223
N -0.013 -0.785 0.001
C -0.858 -1.849 0.055
C -1.041 1.513 0.300
H 0.463 0.878 -1.132
H -1.135 0.222 -1.417
H 0.866 2.274 1.019
H 1.324 -1.714 1.293
C -0.080 1.907 1.419
H -0.519 2.703 2.021
H -3.054 0.712 0.134
S 2.526 -1.426 -0.721
H -1.810 3.519 0.043
H -2.153 0.104 1.530
C -0.415 0.468 -0.634
H 1.712 -0.015 0.911
C 1.315 -0.949 0.520
H -2.793 1.743 1.541
O 3.782 -1.509 -0.036

Rotational constants (GHz): 1.146, 0.443, 0.375

## CC(C)(C)CN(C=O)C[SiH3], C7H17NOSi

27
CC(C)(C)CN(C=O)C[SiH3]
H -0.237 3.546 -2.860
H 1.967 -2.298 1.208
H 0.495 -2.149 -0.885
O -0.979 2.976 -0.427
C -0.407 2.126 0.241
H 0.245 -0.012 -2.055
C -1.030 -0.708 1.858
H 1.873 -0.159 0.069
H 0.594 -2.884 2.148
Si -0.646 2.137 -2.796
N 0.265 1.085 -0.280
C -0.331 -1.876 -0.226
C 1.110 -1.986 1.806
H -1.725 -0.072 1.308
H -2.088 1.933 -2.597
C 0.960 0.144 0.585
H -0.336 1.571 -4.140
H -0.404 2.149 1.338
H -0.707 -0.172 2.752
H 1.486 1.216 -1.970
C 0.439 1.008 -1.724
H -1.054 -1.293 -0.796
H -0.824 -2.796 0.092
H 1.263 0.671 1.494
H 1.483 -1.458 2.685
H -1.575 -1.596 2.178
C 0.164 -1.105 0.994

Rotational constants (GHz): 2.104, 0.618, 0.556